**Reaction enthalpies from bond strengths, computed (gas phase, 298.15 K, bond dissociation enthalpies in kcal/mol, from a machine-learned potential, ±0.4 kcal/mol)**

CCCCCF + methane, C → CCCF + propane, CCC; broken C-C in CCCCCF 90.0, C-H in methane, C 104.7; formed C-C in CCCF 90.7, C-H in propane, CCC 101.4; ΔH 194.7 - 192.1 = 2.6 kcal/mol